## Effects of one substituent, computed (gas phase, 298.15 K, from a machine-learned potential, ±0.02 eV)

### Bond dissociation enthalpy

substituent: molecule | product | bond dissociation enthalpy (eV)
tert-butyl: CC(C)(C)C(Br)NC(=O)c1ccccc1 | CC(C)(C)C(Br)[N]C(=O)c1ccccc1 + [H] | 4.553
phenyl: O=C(NC(Br)c1ccccc1)c1ccccc1 | O=C([N]C(Br)c1ccccc1)c1ccccc1 + [H] | 4.561
cyclopropyl: O=C(NC(Br)C1CC1)c1ccccc1 | O=C([N]C(Br)C1CC1)c1ccccc1 + [H] | 4.574
ethyl: CCC(Br)NC(=O)c1ccccc1 | CCC(Br)[N]C(=O)c1ccccc1 + [H] | 4.579
isopropyl: CC(C)C(Br)NC(=O)c1ccccc1 | CC(C)C(Br)[N]C(=O)c1ccccc1 + [H] | 4.585
methylthio: CSC(Br)NC(=O)c1ccccc1 | CSC(Br)[N]C(=O)c1ccccc1 + [H] | 4.589
methyl: CC(Br)NC(=O)c1ccccc1 | CC(Br)[N]C(=O)c1ccccc1 + [H] | 4.591
vinyl: C=CC(Br)NC(=O)c1ccccc1 | C=CC(Br)[N]C(=O)c1ccccc1 + [H] | 4.596
fluoro: O=C(NC(F)Br)c1ccccc1 | O=C([N]C(F)Br)c1ccccc1 + [H] | 4.605
mercapto: O=C(NC(S)Br)c1ccccc1 | O=C([N]C(S)Br)c1ccccc1 + [H] | 4.613
acetoxy: CC(=O)OC(Br)NC(=O)c1ccccc1 | CC(=O)OC(Br)[N]C(=O)c1ccccc1 + [H] | 4.630
chloro: O=C(NC(Cl)Br)c1ccccc1 | O=C([N]C(Cl)Br)c1ccccc1 + [H] | 4.633
H: O=C(NCBr)c1ccccc1 | O=C([N]CBr)c1ccccc1 + [H] | 4.636
ethynyl: C#CC(Br)NC(=O)c1ccccc1 | C#CC(Br)[N]C(=O)c1ccccc1 + [H] | 4.657
trifluoromethyl: O=C(NC(Br)C(F)(F)F)c1ccccc1 | O=C([N]C(Br)C(F)(F)F)c1ccccc1 + [H] | 4.659
benzyl: O=C(NC(Br)Cc1ccccc1)c1ccccc1 | O=C([N]C(Br)Cc1ccccc1)c1ccccc1 + [H] | 4.663
cyano: N#CC(Br)NC(=O)c1ccccc1 | N#CC(Br)[N]C(=O)c1ccccc1 + [H] | 4.679
bromo: O=C(NC(Br)Br)c1ccccc1 | O=C([N]C(Br)Br)c1ccccc1 + [H] | 4.698
methylsulfonyl: CS(=O)(=O)C(Br)NC(=O)c1ccccc1 | CS(=O)(=O)C(Br)[N]C(=O)c1ccccc1 + [H] | 4.709
hydroxymethyl: O=C(NC(Br)CO)c1ccccc1 | O=C([N]C(Br)CO)c1ccccc1 + [H] | 4.711
aminomethyl: NCC(Br)NC(=O)c1ccccc1 | NCC(Br)[N]C(=O)c1ccccc1 + [H] | 4.714
carboxy: O=C(NC(Br)C(=O)O)c1ccccc1 | O=C([N]C(Br)C(=O)O)c1ccccc1 + [H] | 4.716
carbamoyl: NC(=O)C(Br)NC(=O)c1ccccc1 | NC(=O)C(Br)[N]C(=O)c1ccccc1 + [H] | 4.722
nitro: O=C(NC(Br)[N+](=O)[O-])c1ccccc1 | O=C([N]C(Br)[N+](=O)[O-])c1ccccc1 + [H] | 4.733
acetyl: CC(=O)C(Br)NC(=O)c1ccccc1 | CC(=O)C(Br)[N]C(=O)c1ccccc1 + [H] | 4.743
formyl: O=CC(Br)NC(=O)c1ccccc1 | O=CC(Br)[N]C(=O)c1ccccc1 + [H] | 4.760
methoxycarbonyl: COC(=O)C(Br)NC(=O)c1ccccc1 | COC(=O)C(Br)[N]C(=O)c1ccccc1 + [H] | 4.792

cyclopropyl: O=[N+]([O-])CC#CCC1CC1 | O=[N+]([O-])[CH]C#CCC1CC1 + [H] | 3.706
ethyl: CCCC#CC[N+](=O)[O-] | CCCC#C[CH][N+](=O)[O-] + [H] | 3.707
methyl: CCC#CC[N+](=O)[O-] | CCC#C[CH][N+](=O)[O-] + [H] | 3.724
tert-butyl: CC(C)(C)CC#CC[N+](=O)[O-] | CC(C)(C)CC#C[CH][N+](=O)[O-] + [H] | 3.727
isopropyl: CC(C)CC#CC[N+](=O)[O-] | CC(C)CC#C[CH][N+](=O)[O-] + [H] | 3.728
benzyl: O=[N+]([O-])CC#CCCc1ccccc1 | O=[N+]([O-])[CH]C#CCCc1ccccc1 + [H] | 3.728
H: CC#CC[N+](=O)[O-] | CC#C[CH][N+](=O)[O-] + [H] | 3.733
mercapto: O=[N+]([O-])CC#CCS | O=[N+]([O-])[CH]C#CCS + [H] | 3.733
dimethylamino: CN(C)CC#CC[N+](=O)[O-] | CN(C)CC#C[CH][N+](=O)[O-] + [H] | 3.738
amino: NCC#CC[N+](=O)[O-] | NCC#C[CH][N+](=O)[O-] + [H] | 3.739
phenyl: O=[N+]([O-])CC#CCc1ccccc1 | O=[N+]([O-])[CH]C#CCc1ccccc1 + [H] | 3.747
methylthio: CSCC#CC[N+](=O)[O-] | CSCC#C[CH][N+](=O)[O-] + [H] | 3.749
aminomethyl: NCCC#CC[N+](=O)[O-] | NCCC#C[CH][N+](=O)[O-] + [H] | 3.749
vinyl: C=CCC#CC[N+](=O)[O-] | C=CCC#C[CH][N+](=O)[O-] + [H] | 3.749
hydroxymethyl: O=[N+]([O-])CC#CCCO | O=[N+]([O-])[CH]C#CCCO + [H] | 3.751
bromo: O=[N+]([O-])CC#CCBr | O=[N+]([O-])[CH]C#CCBr + [H] | 3.752
ethynyl: C#CCC#CC[N+](=O)[O-] | C#CCC#C[CH][N+](=O)[O-] + [H] | 3.756
formyl: O=CCC#CC[N+](=O)[O-] | O=CCC#C[CH][N+](=O)[O-] + [H] | 3.762
carbamoyl: NC(=O)CC#CC[N+](=O)[O-] | NC(=O)CC#C[CH][N+](=O)[O-] + [H] | 3.764
acetyl: CC(=O)CC#CC[N+](=O)[O-] | CC(=O)CC#C[CH][N+](=O)[O-] + [H] | 3.767
chloro: O=[N+]([O-])CC#CCCl | O=[N+]([O-])[CH]C#CCCl + [H] | 3.768
methoxy: COCC#CC[N+](=O)[O-] | COCC#C[CH][N+](=O)[O-] + [H] | 3.771
hydroxy: O=[N+]([O-])CC#CCO | O=[N+]([O-])[CH]C#CCO + [H] | 3.771
methoxycarbonyl: COC(=O)CC#CC[N+](=O)[O-] | COC(=O)CC#C[CH][N+](=O)[O-] + [H] | 3.776
acetamido: CC(=O)NCC#CC[N+](=O)[O-] | CC(=O)NCC#C[CH][N+](=O)[O-] + [H] | 3.779
fluoro: O=[N+]([O-])CC#CCF | O=[N+]([O-])[CH]C#CCF + [H] | 3.781
carboxy: O=C(O)CC#CC[N+](=O)[O-] | O=C(O)CC#C[CH][N+](=O)[O-] + [H] | 3.786
cyano: N#CCC#CC[N+](=O)[O-] | N#CCC#C[CH][N+](=O)[O-] + [H] | 3.794
acetoxy: CC(=O)OCC#CC[N+](=O)[O-] | CC(=O)OCC#C[CH][N+](=O)[O-] + [H] | 3.798
methylsulfonyl: CS(=O)(=O)CC#CC[N+](=O)[O-] | CS(=O)(=O)CC#C[CH][N+](=O)[O-] + [H] | 3.799
trifluoromethyl: O=[N+]([O-])CC#CCC(F)(F)F | O=[N+]([O-])[CH]C#CCC(F)(F)F + [H] | 3.807
nitro: O=[N+]([O-])CC#CC[N+](=O)[O-] | O=[N+]([O-])[CH]C#CC[N+](=O)[O-] + [H] | 3.833

### Proton affinity

substituent: molecule | product | proton affinity (eV)
nitro: COC(N)C(=O)NC[N+](=O)[O-] | COC(N)C(=[OH+])NC[N+](=O)[O-] | 9.041
cyano: COC(N)C(=O)NCC#N | COC(N)C(=[OH+])NCC#N | 9.146
fluoro: COC(N)C(=O)NCF | COC(N)C(=[OH+])NCF | 9.237
trifluoromethyl: COC(N)C(=O)NCC(F)(F)F | COC(N)C(=[OH+])NCC(F)(F)F | 9.278
chloro: COC(N)C(=O)NCCl | COC(N)C(=[OH+])NCCl | 9.280
bromo: COC(N)C(=O)NCBr | COC(N)C(=[OH+])NCBr | 9.289
methylsulfonyl: COC(N)C(=O)NCS(C)(=O)=O | COC(N)C(=[OH+])NCS(C)(=O)=O | 9.303
hydroxy: COC(N)C(=O)NCO | COC(N)C(=[OH+])NCO | 9.365
mercapto: COC(N)C(=O)NCS | COC(N)C(=[OH+])NCS | 9.444
methylthio: COC(N)C(=O)NCSC | COC(N)C(=[OH+])NCSC | 9.452
cyanomethyl: COC(N)C(=O)NCCC#N | COC(N)C(=[OH+])NCCC#N | 9.460
methoxy: COCNC(=O)C(N)OC | COCNC(=[OH+])C(N)OC | 9.478
formyl: COC(N)C(=O)NCC=O | COC(N)C(=[OH+])NCC=O | 9.480
4-pyridyl: COC(N)C(=O)NCc1ccncc1 | COC(N)C(=[OH+])NCc1ccncc1 | 9.507
acetoxy: COC(N)C(=O)NCOC(C)=O | COC(N)C(=[OH+])NCOC(C)=O | 9.521
ethynyl: C#CCNC(=O)C(N)OC | C#CCNC(=[OH+])C(N)OC | 9.529
carbamoyl: COC(N)C(=O)NCC(N)=O | COC(N)C(=[OH+])NCC(N)=O | 9.559
carboxy: COC(N)C(=O)NCC(=O)O | COC(N)C(=[OH+])NCC(=O)O | 9.577
amino: COC(N)C(=O)NCN | COC(N)C(=[OH+])NCN | 9.624
methoxycarbonyl: COC(=O)CNC(=O)C(N)OC | COC(=O)CNC(=[OH+])C(N)OC | 9.627
H: CNC(=O)C(N)OC | CNC(=[OH+])C(N)OC | 9.629
vinyl: C=CCNC(=O)C(N)OC | C=CCNC(=[OH+])C(N)OC | 9.657
hydroxymethyl: COC(N)C(=O)NCCO | COC(N)C(=[OH+])NCCO | 9.660
dimethylamino: COC(N)C(=O)NCN(C)C | COC(N)C(=[OH+])NCN(C)C | 9.676
methyl: CCNC(=O)C(N)OC | CCNC(=[OH+])C(N)OC | 9.683
ethyl: CCCNC(=O)C(N)OC | CCCNC(=[OH+])C(N)OC | 9.710
phenyl: COC(N)C(=O)NCc1ccccc1 | COC(N)C(=[OH+])NCc1ccccc1 | 9.711
acetyl: COC(N)C(=O)NCC(C)=O | COC(N)C(=[OH+])NCC(C)=O | 9.725
isopropyl: COC(N)C(=O)NCC(C)C | COC(N)C(=[OH+])NCC(C)C | 9.736
cyclopropyl: COC(N)C(=O)NCC1CC1 | COC(N)C(=[OH+])NCC1CC1 | 9.750
tert-butyl: COC(N)C(=O)NCC(C)(C)C | COC(N)C(=[OH+])NCC(C)(C)C | 9.753
acetamido: COC(N)C(=O)NCNC(C)=O | COC(N)C(=[OH+])NCNC(C)=O | 9.780
benzyl: COC(N)C(=O)NCCc1ccccc1 | COC(N)C(=[OH+])NCCc1ccccc1 | 9.794
aminomethyl: COC(N)C(=O)NCCN | COC(N)C(=[OH+])NCCN | 9.915